Computed enthalpies of homolysis (isolated molecules, 298.15 K, machine-learned potential, ±2 kJ/mol)

CC(=O)CCOCc1ccc(C(F)(F)F)cc1

bond,radicals formed,enthalpy of homolysis (kJ/mol)
C-O,CC(=O)CC[O] + [CH2]c1ccc(C(F)(F)F)cc1,311.2
C-C,[CH2]C(C)=O + [CH2]OCc1ccc(C(F)(F)F)cc1,346.8
C-H,CC(=O)CCO[CH]c1ccc(C(F)(F)F)cc1 + hydrogen atom ([H]),351.5
C-C,acetyl radical (C[C]=O) + [CH2]COCc1ccc(C(F)(F)F)cc1,356.6
C-C,methyl radical ([CH3]) + O=[C]CCOCc1ccc(C(F)(F)F)cc1,357.5
C-O,[CH2]CC(C)=O + [O]Cc1ccc(C(F)(F)F)cc1,364.2
C-H,CC(=O)[CH]COCc1ccc(C(F)(F)F)cc1 + hydrogen atom ([H]),389.1
C-H,CC(=O)C[CH]OCc1ccc(C(F)(F)F)cc1 + hydrogen atom ([H]),400.4
C-H,[CH2]C(=O)CCOCc1ccc(C(F)(F)F)cc1 + hydrogen atom ([H]),403.3
C-C,[CH2]OCCC(C)=O + FC(F)(F)c1cc[c]cc1,421.4
C-C,CC(=O)CCOCc1cc[c]cc1 + F[C](F)F,464.5
C-H,CC(=O)CCOCc1[c]cc(C(F)(F)F)cc1 + hydrogen atom ([H]),472.5
C-H,CC(=O)CCOCc1c[c]c(C(F)(F)F)cc1 + hydrogen atom ([H]),476.6
C-F,CC(=O)CCOCc1ccc([C](F)F)cc1 + fluorine atom ([F]),503.6

CC(=O)COCC#N

bond,radicals formed,enthalpy of homolysis (kJ/mol)
C-O,CC(=O)C[O] + [CH2]C#N,310.6
C-C,acetyl radical (C[C]=O) + [CH2]OCC#N,336.2
C-O,[CH2]C(C)=O + N#CC[O],338.3
C-C,methyl radical ([CH3]) + N#CCOC[C]=O,356.3
C-H,CC(=O)[CH]OCC#N + hydrogen atom ([H]),364.8
C-H,CC(=O)CO[CH]C#N + hydrogen atom ([H]),373.4
C-H,[CH2]C(=O)COCC#N + hydrogen atom ([H]),403.6
C-C,[CH2]OCC(C)=O + [C]#N,476.9